A relaxed molecule: calculated positions (Å); atoms in no particular order

atom,x (Å),y (Å),z (Å)
H1,-2.327,-0.121,-1.394
H2,-4.174,-1.043,-0.053
C3,-3.158,-1.138,0.303
C4,0.136,2.881,-0.314
H5,-0.109,0.458,-1.477
H6,-1.368,-2.376,2.890
C7,-0.800,-0.726,-0.011
H8,-3.709,-2.178,2.103
H9,2.271,1.054,-1.982
C10,-1.588,-1.882,1.954
C11,-2.120,-0.617,-0.454
C12,2.493,-0.875,-0.066
C13,-0.538,-1.364,1.202
H14,-0.368,3.832,-0.396
C15,1.456,0.246,-0.168
O16,3.465,-0.791,0.633
H17,1.390,-1.754,-1.268
H18,0.477,-1.474,1.562
H19,1.260,0.580,0.854
C20,-2.899,-1.774,1.514
H21,3.055,1.607,-0.523
N22,0.241,-0.223,-0.819
H23,1.646,3.430,-1.639
C24,2.078,1.391,-0.959
O25,2.245,-1.937,-0.838
H26,-0.309,2.146,0.345
C27,1.258,2.648,-0.996

Bonds of each atom but hydrogen, with their lengths:
C3: H2 1.081, C11 1.386, C20 1.392
C4: H14 1.079, H26 1.083, C27 1.334
C7: C11 1.397, C13 1.395, N22 1.411
C10: H6 1.081, C13 1.392, C20 1.387
C11: H1 1.083, C3 1.386, C7 1.397
C12: C15 1.530, O16 1.200, O25 1.336
C13: C7 1.395, C10 1.392, H18 1.083
C15: C12 1.530, H19 1.093, N22 1.456, C24 1.524
O16: C12 1.200
C20: C3 1.392, H8 1.080, C10 1.387
N22: H5 1.010, C7 1.411, C15 1.456
C24: H9 1.094, C15 1.524, H21 1.091, C27 1.501
O25: C12 1.336, H17 0.974
C27: C4 1.334, H23 1.084, C24 1.501

Double bonds: C4=C27, C12=O16
Aromatic bonds: C3:C11, C3:C20, C7:C11, C7:C13, C10:C13, C10:C20

SMILES: C=CC[C@@H](Nc1ccccc1)C(=O)O

Atoms in the order of the SMILES: C4, C27, C24, C15, N22, C7, C13, C10, C20, C3, C11, C12, O16, O25